Vibrations (computed, gas phase, harmonic):

CSCOc1cncc(CNc2nccs2)c1Cl, C11H12ClN3OS2:

Harmonic vibrations (cm^-1): 15, 27, 36, 52, 59, 70, 102, 146, 152, 165, 187, 208, 245, 273, 291, 321, 366, 403, 425, 446, 500, 525, 534, 544, 572, 587, 618, 631, 674, 702, 715, 746, 756, 762, 775, 786, 879, 883, 897, 916, 937, 958, 981, 1002, 1037, 1066, 1079, 1097, 1106, 1169, 1199, 1246, 1254, 1284, 1294, 1307, 1316, 1344, 1353, 1372, 1388, 1458, 1475, 1475, 1489, 1492, 1503, 1507, 1543, 1574, 1601, 1627, 3050, 3064, 3082, 3136, 3140, 3143, 3156, 3188, 3203, 3231, 3270, 3609
Zero-point energy: 139.8 kcal/mol
Entropy at 298.15 K (vibrations below 60 cm^-1 counted as 60): 575.0 J/(mol K)
Rotational constants (GHz): 0.494, 0.172, 0.165

CSCOc1cnnc(C(C)=O)n1, C7H9N3O2S:

Harmonic vibrations (cm^-1): 27, 37, 61, 76, 137, 139, 153, 172, 188, 237, 313, 333, 369, 411, 481, 502, 533, 595, 645, 692, 702, 717, 777, 802, 890, 928, 930, 970, 978, 998, 1018, 1043, 1047, 1086, 1204, 1237, 1301, 1326, 1368, 1376, 1392, 1409, 1441, 1464, 1467, 1474, 1477, 1484, 1594, 1599, 1772, 3060, 3062, 3096, 3132, 3156, 3169, 3173, 3173, 3210
Zero-point energy: 102.4 kcal/mol
Entropy at 298.15 K (vibrations below 60 cm^-1 counted as 60): 484.0 J/(mol K)
Rotational constants (GHz): 1.072, 0.509, 0.368

CSCOc1cnnc2nc(OC(F)(F)F)sc12, C8H6F3N3O2S2:

Harmonic vibrations (cm^-1): 20, 34, 50, 66, 70, 99, 119, 150, 154, 167, 198, 256, 292, 321, 325, 354, 427, 442, 452, 511, 565, 583, 587, 595, 633, 640, 658, 674, 703, 718, 768, 781, 794, 874, 882, 909, 917, 981, 984, 1037, 1093, 1138, 1177, 1199, 1214, 1265, 1278, 1280, 1306, 1311, 1355, 1374, 1390, 1463, 1475, 1486, 1491, 1559, 1615, 1631, 3051, 3070, 3142, 3146, 3157, 3221
Zero-point energy: 93.9 kcal/mol
Entropy at 298.15 K (vibrations below 60 cm^-1 counted as 60): 549.9 J/(mol K)
Rotational constants (GHz): 0.890, 0.152, 0.139